## Conformers (computed, isolated molecules, atoms numbered as in the SMILES, hydrogens last, from a machine-learned potential, ±0.1 kcal/mol)

### NS(=O)(=O)[C@@H](O)c1nsnc1Br

conformer  shape                                                                     ΔE (kcal/mol)
1          H13-N1-S2-O3 -176°; N1-S2-C5-O6 58°; S2-C5-O6-H16 80°; S2-C5-C7-N8 -92°   0.00
2          H13-N1-S2-O3 -124°; N1-S2-C5-O6 65°; S2-C5-O6-H16 77°; S2-C5-C7-N8 -90°   0.22
3          H13-N1-S2-O3 1°; N1-S2-C5-O6 -51°; S2-C5-O6-H16 81°; S2-C5-C7-N8 -92°     0.65
4          H13-N1-S2-O3 133°; N1-S2-C5-O6 -169°; S2-C5-O6-H16 70°; S2-C5-C7-N8 -85°  1.72

### NS(=O)(=O)[C@@](O[C@@H](O)B(O)O)(S[C@H](Cl)COc1nn[nH]n1)C(=O)O

conformer  shape                                                                                                                                                                                          ΔE (kcal/mol)
1          H25-N1-S2-O3 -174°; N1-S2-C5-O6 -169°; S2-C5-O6-C7 85°; C5-O6-C7-O8 102°; O6-C7-O8-H28 91°; hydrogen bond O8-H···O10 2.23 Å; hydrogen bond O11-H···O4 1.98 Å                                   0.00
2          H25-N1-S2-O3 -39°; N1-S2-C5-O6 -165°; S2-C5-O6-C7 -45°; C5-O6-C7-O8 101°; O6-C7-O8-H28 -64°; hydrogen bond N1-H···N18 2.04 Å; hydrogen bond O8-H···O3 2.05 Å; hydrogen bond O11-H···O8 2.12 Å  0.11
3          H25-N1-S2-O3 13°; N1-S2-C5-O6 -98°; S2-C5-O6-C7 71°; C5-O6-C7-O8 95°; O6-C7-O8-H28 -79°; hydrogen bond O10-H···O3 2.05 Å; hydrogen bond O11-H···O8 2.20 Å                                      7.79
4          H25-N1-S2-O3 54°; N1-S2-C5-O6 -171°; S2-C5-O6-C7 -56°; C5-O6-C7-O8 92°; O6-C7-O8-H28 77°; hydrogen bond N1-H···O23 2.24 Å; hydrogen bond O8-H···O10 2.28 Å                                     11.15
5          H25-N1-S2-O3 -46°; N1-S2-C5-O6 -172°; S2-C5-O6-C7 -57°; C5-O6-C7-O8 93°; O6-C7-O8-H28 78°; hydrogen bond N1-H···O23 2.23 Å; hydrogen bond O8-H···O11 2.29 Å                                    11.24

### NS(=O)(=O)[C@@](O[C@H](O)B(O)O)(S[C@@H](Cl)COc1nn[nH]n1)C(=O)O

conformer  shape                                                                                                                                                                                           ΔE (kcal/mol)
1          H25-N1-S2-O3 -179°; N1-S2-C5-O6 -47°; S2-C5-O6-C7 -89°; C5-O6-C7-O8 -116°; O6-C7-O8-H28 52°; hydrogen bond O8-H···N21 2.19 Å; hydrogen bond O10-H···O3 1.90 Å; hydrogen bond O11-H···O8 2.20 Å  0.00
2          H25-N1-S2-O3 -49°; N1-S2-C5-O6 -48°; S2-C5-O6-C7 -84°; C5-O6-C7-O8 -114°; O6-C7-O8-H28 -93°; hydrogen bond O8-H···O10 2.17 Å; hydrogen bond O11-H···O3 1.87 Å                                   2.04
3          H25-N1-S2-O3 104°; N1-S2-C5-O6 -39°; S2-C5-O6-C7 -173°; C5-O6-C7-O8 -78°; O6-C7-O8-H28 75°                                                                                                      6.21
4          H25-N1-S2-O3 -48°; N1-S2-C5-O6 42°; S2-C5-O6-C7 -170°; C5-O6-C7-O8 -99°; O6-C7-O8-H28 -89°; hydrogen bond O11-H···O23 1.94 Å                                                                    6.49
5          H25-N1-S2-O3 -48°; N1-S2-C5-O6 -57°; S2-C5-O6-C7 176°; C5-O6-C7-O8 -99°; O6-C7-O8-H28 -87°; hydrogen bond O8-H···O10 2.25 Å; hydrogen bond O24-H···O3 1.86 Å                                    7.52

### NS(=O)(=O)[C@@](O[C@H](O)B(O)O)(S[C@H](Cl)COc1nn[nH]n1)C(=O)O

conformer  shape                                                                                                                                                          ΔE (kcal/mol)
1          H25-N1-S2-O3 -42°; N1-S2-C5-O6 -172°; S2-C5-O6-C7 -178°; C5-O6-C7-O8 -103°; O6-C7-O8-H28 -60°; hydrogen bond O10-H···O23 2.12 Å                                0.00
2          H25-N1-S2-O3 -150°; N1-S2-C5-O6 -179°; S2-C5-O6-C7 -157°; C5-O6-C7-O8 -27°; O6-C7-O8-H28 -80°; hydrogen bond O10-H···O6 2.25 Å                                 0.12
3          H25-N1-S2-O3 48°; N1-S2-C5-O6 51°; S2-C5-O6-C7 -149°; C5-O6-C7-O8 -37°; O6-C7-O8-H28 -76°                                                                      0.76
4          H25-N1-S2-O3 -109°; N1-S2-C5-O6 52°; S2-C5-O6-C7 162°; C5-O6-C7-O8 -102°; O6-C7-O8-H28 59°; hydrogen bond O10-H···O8 2.20 Å; hydrogen bond O11-H···O23 2.00 Å  1.28
5          H25-N1-S2-O3 -53°; N1-S2-C5-O6 -47°; S2-C5-O6-C7 179°; C5-O6-C7-O8 -156°; O6-C7-O8-H28 -78°; hydrogen bond O24-H···N18 1.89 Å                                  2.80

### NS(=O)(=O)[C@@H](c1[nH]c(O)nc1O)[C@@H](O)c1ccns1

conformer  shape                                                                                                                                                           ΔE (kcal/mol)
1          H20-N1-S2-O3 54°; N1-S2-C5-C6 63°; S2-C5-C6-N7 62°; N7-C8-O9-H24 179°; N10-C11-O12-H25 5°; hydrogen bond N7-H···O3 2.25 Å; hydrogen bond O14-H···O4 1.98 Å      0.00
2          H20-N1-S2-O3 -180°; N1-S2-C5-C6 39°; S2-C5-C6-N7 95°; N7-C8-O9-H24 -180°; N10-C11-O12-H25 9°; hydrogen bond N7-H···O14 2.12 Å; hydrogen bond O14-H···O3 1.91 Å  0.88
3          H20-N1-S2-O3 -179°; N1-S2-C5-C6 68°; S2-C5-C6-N7 56°; N7-C8-O9-H24 179°; N10-C11-O12-H25 0°                                                                     2.25
4          H20-N1-S2-O3 14°; N1-S2-C5-C6 46°; S2-C5-C6-N7 84°; N7-C8-O9-H24 179°; N10-C11-O12-H25 4°; hydrogen bond N7-H···O14 2.17 Å; hydrogen bond O14-H···O3 1.93 Å     2.40
5          H20-N1-S2-O3 -133°; N1-S2-C5-C6 72°; S2-C5-C6-N7 50°; N7-C8-O9-H24 -179°; N10-C11-O12-H25 -2°; hydrogen bond N7-H···O3 2.23 Å                                   3.82

### NS(=O)(=O)[C@@H](c1[nH]c(O)nc1O)[C@H](O)c1ccns1

conformer  shape                                                                                                                                                         ΔE (kcal/mol)
1          H20-N1-S2-O3 145°; N1-S2-C5-C6 51°; S2-C5-C6-N7 85°; N7-C8-O9-H24 178°; N10-C11-O12-H25 7°; hydrogen bond N7-H···O14 2.19 Å; hydrogen bond O14-H···O4 2.00 Å  0.00
2          H20-N1-S2-O3 -128°; N1-S2-C5-C6 70°; S2-C5-C6-N7 67°; N7-C8-O9-H24 -179°; N10-C11-O12-H25 0°                                                                  2.26
3          H20-N1-S2-O3 1°; N1-S2-C5-C6 69°; S2-C5-C6-N7 51°; N7-C8-O9-H24 -179°; N10-C11-O12-H25 -1°; hydrogen bond N7-H···O4 2.24 Å; hydrogen bond O14-H···O3 1.95 Å   2.44
4          H20-N1-S2-O3 -148°; N1-S2-C5-C6 -169°; S2-C5-C6-N7 -77°; N7-C8-O9-H24 180°; N10-C11-O12-H25 6°                                                                3.73